Conformers, computed (gas phase, atoms numbered as in the SMILES, hydrogens last, ±0.4 kJ/mol)

O=C(Oc1ncon1)[C@@]12NCC[C@]13CCNC[C@@H]3CNCS2:

conformer  shape                                                                                                          relative energy (kJ/mol)
1          O1-C2-O3-C4 -1°; C2-O3-C4-N5 80°; O1-C2-C9-N10 -84°; C12 on C13 axial; C9 on C13 equatorial; C19 on C18 axial  0.00
2          O1-C2-O3-C4 0°; C2-O3-C4-N5 80°; O1-C2-C9-N10 -84°; C12 on C13 axial; C9 on C13 equatorial; C19 on C18 axial   4.61
3          O1-C2-O3-C4 15°; C2-O3-C4-N5 70°; O1-C2-C9-N10 78°; C12 on C13 axial; C9 on C13 equatorial; C19 on C18 axial   7.38
4          O1-C2-O3-C4 3°; C2-O3-C4-N5 -84°; O1-C2-C9-N10 80°; C12 on C13 axial; C9 on C13 equatorial; C19 on C18 axial   8.23

Clc1ccc([C@H]2CC[C@H](Br)CC2)cc1:

conformer  shape                                                         relative energy (kJ/mol)
1          C4-C5-C6-C7 118°; C5 on C6 equatorial; Br10 on C9 equatorial  0.00
2          C4-C5-C6-C7 123°                                              27.36
3          C4-C5-C6-C7 110°                                              29.43